# Molecules in contact (calculated, isolated molecules, best geometry found, against the relaxed molecules far apart, from a machine-learned potential, ±0.1 kcal/mol)

{"pair": "NCSCF with CN(C)C", "energy_gained_on_contact_kcal_per_mol": 5.4}
{"pair": "CC#C/C=C/N with S", "energy_gained_on_contact_kcal_per_mol": 3.7}
{"pair": "S/C=C/C1CC1 with C#C", "energy_gained_on_contact_kcal_per_mol": 3.1}
{"pair": "O=C(O)/C=N/O with CC#N", "energy_gained_on_contact_kcal_per_mol": 9.0}

24
NCSCF and CN(C)C, energy gained on contact 5.4 kcal/mol
N -0.981 1.439 -0.660
C -0.926 2.088 0.630
S 0.767 2.122 1.290
C 1.535 3.069 -0.005
F 1.219 4.418 0.074
H -1.849 1.661 -1.127
H -0.910 0.428 -0.553
H -1.504 1.604 1.423
H -1.269 3.116 0.540
H 1.186 2.699 -0.966
H 2.612 2.965 0.100
C 1.062 -1.399 -0.737
N -0.255 -1.540 -0.137
C -0.128 -1.755 1.295
C -0.974 -2.642 -0.751
H 1.672 -2.304 -0.604
H 1.578 -0.556 -0.281
H 0.958 -1.205 -1.804
H 0.404 -0.917 1.742
H -1.117 -1.825 1.746
H 0.423 -2.680 1.524
H -0.450 -3.600 -0.619
H -1.964 -2.729 -0.306
H -1.088 -2.457 -1.818

16
CC#C/C=C/N and S, energy gained on contact 3.7 kcal/mol
C -1.486 -0.261 2.591
C -0.401 -0.050 1.637
C 0.482 0.125 0.828
C 1.547 0.331 -0.093
C 1.354 0.370 -1.423
N 2.358 0.477 -2.367
H -2.342 -0.722 2.099
H -1.813 0.682 3.028
H -1.169 -0.919 3.398
H 2.546 0.444 0.313
H 0.360 0.247 -1.832
H 2.089 0.892 -3.241
H 3.244 0.815 -2.031
S -2.345 -1.295 -1.346
H -3.011 -0.157 -1.128
H -1.413 -0.982 -0.433

18
S/C=C/C1CC1 and C#C, energy gained on contact 3.1 kcal/mol
S 0.522 0.571 3.103
C 0.562 0.810 1.358
C -0.461 1.368 0.708
C -0.582 1.436 -0.765
C 0.230 0.557 -1.669
C -1.241 0.299 -1.510
H 1.835 0.704 3.316
H 1.408 0.393 0.832
H -1.282 1.784 1.282
H -0.814 2.421 -1.148
H 0.575 0.983 -2.598
H 0.899 -0.160 -1.218
H -1.901 0.547 -2.328
H -1.522 -0.565 -0.927
C 0.415 -2.533 0.935
C 0.471 -3.047 -0.152
H 0.368 -2.066 1.891
H 0.517 -3.503 -1.110